Vibrations of CO[C@H](C(F)F)[C@@](S)(c1nnsn1)n1ccnc1, C8H9F2N5OS2, calculated (isolated molecules, harmonic):

Vibrational wavenumbers, cm⁻¹: 30, 36, 53, 64, 74, 87, 110, 127, 163, 184, 195, 210, 265, 278, 313, 325, 342, 356, 375, 398, 453, 495, 559, 588, 627, 641, 663, 716, 745, 762, 773, 808, 838, 865, 881, 894, 910, 964, 1008, 1036, 1083, 1084, 1100, 1119, 1124, 1140, 1161, 1172, 1188, 1212, 1235, 1260, 1297, 1313, 1336, 1352, 1362, 1389, 1394, 1442, 1470, 1486, 1500, 1516, 1525, 1549, 2693, 3031, 3033, 3117, 3142, 3161, 3263, 3284, 3290
Zero-point energy: 484.7 kJ/mol
Entropy at 298.15 K (vibrations below 60 cm^-1 counted as 60): 560.5 J/(mol K)
Rotational constants (GHz): 0.405, 0.375, 0.261